**Computed reaction energies (gas phase, 298.15 K, machine-learned potential, ±0.6 kcal/mol)**

reaction	heat of reaction (kcal/mol)	ΔG (kcal/mol)	log10 K
CC(=O)C=C(O)C(F)F + Br = CC(=O)C(Br)C(O)C(F)F	-3.2	7.3	-5.3
CC(=O)C=C(O)C(F)F + ClCl = O=C(C=C(O)C(F)F)CCl + Cl	-23.9	-23.2	17.0
CC(=O)C=C(O)C1CC1 + C = CC + O=CC=C(O)C1CC1	9.7	9.6	-7.0
CC(=O)C=C(O)C1CCC1 + [H][H] = CCC(C)C(O)=CC(C)=O	-35.3	-28.0	20.5
CC(=O)C=C(O)C1CCC1 + O = CC(=O)CC(O)(O)C1CCC1	-5.3	6.2	-4.5
CC(=O)C=C(O)CC#N + BrBr = CC(=O)C(Br)C(O)(Br)CC#N	-12.7	-0.4	0.3
CC(=O)C=C(O)CC#N + Cl = CC(=O)CC(O)(Cl)CC#N	-5.1	6.0	-4.4
CC(=O)C=C(O)CC(=O)O + Br = CC(=O)C(Br)C(O)CC(=O)O	-1.9	8.9	-6.5
CC(=O)C=C(O)CC(=O)O + O = CC(=O)C(O)C(O)CC(=O)O	2.9	15.2	-11.2
CC(=O)C=C(O)CN + Br = CC(=O)CC(O)(Br)CN	-8.8	2.7	-2.0
CC(=O)C=C(O)CN + CN = CN=C(C)C=C(O)CN + O	-1.1	0.3	-0.2
CC(=O)C=C(O)F + C#N = CC(O)(C#N)C=C(O)F	4.7	15.9	-11.6
CC(=O)C=C(O)F + O = CC(=O)CC(O)(O)F	-13.1	-1.9	1.4
CC(=O)C=C(O)O + Cl = CC(=O)C(Cl)C(O)O	5.5	16.0	-11.7
CC(=O)C=C(O)O + Br = CC(=O)C(Br)C(O)O	3.7	14.0	-10.2
CC(=O)C=C(O)OC(F)(F)F + C#N = CC(O)(C#N)C=C(O)OC(F)(F)F	3.8	15.1	-11.1
CC(=O)C=C(O)OC(F)(F)F + NO = CC(C=C(O)OC(F)(F)F)=NO + O	-5.7	-4.1	3.0
CC(=O)C=C(O)Oc1ccccc1 + Cl = CC(=O)C(Cl)C(O)Oc1ccccc1	4.0	14.8	-10.8
CC(=O)C=C(O)Oc1ccccc1 + C=CC=C = CC(=O)C1CC=CCC1(O)Oc1ccccc1	-27.6	-12.2	8.9
CC(=O)C=C(O)P(C)C + ClCl = CC(=O)C=C(O)P(C)CCl + Cl	-26.6	-25.7	18.8
CC(=O)C=C(O)P(C)C + [H][H] = CC(O)C=C(O)P(C)C	-4.3	4.4	-3.2